Isomers of C7H12BrN3O3, computed (isolated molecules, 298.15 K, ±0.2 kcal/mol)

isomer,relative enthalpy (kcal/mol)
N[C@@]1(NC(=O)[C@@H](Br)C(=O)O)CCCN1,0.0
N[C@@]1(NC(=O)[C@H](Br)C(=O)O)CCCN1,0.5